# Bond strengths, calculated (isolated molecules, 298.15 K, ±0.6 kcal/mol)

## c1ccc(C2CCN(C3CC3)C2)cc1

bond	radicals formed	bond dissociation enthalpy (kcal/mol)
C-H	[c]1ccc(C2CCN(C3CC3)C2)cc1 + [H] (hydrogen atom)	112.8
C-H	[c]1ccccc1C1CCN(C2CC2)C1 + [H] (hydrogen atom)	112.5
C-H	[c]1cccc(C2CCN(C3CC3)C2)c1 + [H] (hydrogen atom)	112.3
C-H	[CH]1CC1N1CCC(c2ccccc2)C1 + [H] (hydrogen atom)	109.4
C-C	[c]1ccccc1 (phenyl radical) + [CH]1CCN(C2CC2)C1	100.7
C-H	c1ccc(C2CCN([C]3CC3)C2)cc1 + [H] (hydrogen atom)	99.9
C-H	[CH]1CN(C2CC2)CC1c1ccccc1 + [H] (hydrogen atom)	98.1
C-H	[CH]1CC(c2ccccc2)CN1C1CC1 + [H] (hydrogen atom)	91.5
C-H	[CH]1C(c2ccccc2)CCN1C1CC1 + [H] (hydrogen atom)	90.9
C-N	c1ccc(C2CC[N]C2)cc1 + [CH]1CC1	88.9
C-H	c1ccc([C]2CCN(C3CC3)C2)cc1 + [H] (hydrogen atom)	84.5

## CS(=O)(=O)CNC(=O)OCC#N

bond	radicals formed	bond dissociation enthalpy (kcal/mol)
C-C	[CH2]OC(=O)NCS(C)(=O)=O + [C]#N	114.6
N-H	CS(=O)(=O)C[N]C(=O)OCC#N + [H] (hydrogen atom)	110.8
C-N	CS(=O)(=O)C[NH] + N#CCO[C]=O	104.9
C-H	[CH2]S(=O)(=O)CNC(=O)OCC#N + [H] (hydrogen atom)	104.6
C-O	CS(=O)(=O)CN[C]=O + N#CC[O]	101.2
C-N	[CH2]S(C)(=O)=O + N#CCOC([NH])=O	100.5
C-H	CS(=O)(=O)[CH]NC(=O)OCC#N + [H] (hydrogen atom)	94.6
C-H	CS(=O)(=O)CNC(=O)O[CH]C#N + [H] (hydrogen atom)	91.4
C-O	CS(=O)(=O)CNC([O])=O + [CH2]C#N	78.5
C-S	[CH3] (methyl radical) + N#CCOC(=O)NC[S](=O)=O	73.0
C-S	C[S](=O)=O + [CH2]NC(=O)OCC#N	66.2